# Computed deprotonation enthalpies (gas phase, 298.15 K, from a machine-learned potential, ±0.02 eV)

## CS(=O)(=O)CC(N)=O

{"ion_formed": "CS(=O)(=O)[CH-]C(N)=O", "atom": "C", "deprotonation_enthalpy_ev": 14.849}
{"ion_formed": "CS(=O)(=O)CC([NH-])=O", "atom": "N", "deprotonation_enthalpy_ev": 15.019}
{"ion_formed": "[CH2-]S(=O)(=O)CC(N)=O", "atom": "C", "deprotonation_enthalpy_ev": 15.470}

## C[Si](C)(C)CC(N)=O

{"ion_formed": "C[Si](C)(C)CC([NH-])=O", "atom": "N", "deprotonation_enthalpy_ev": 15.561}
{"ion_formed": "C[Si](C)(C)[CH-]C(N)=O", "atom": "C", "deprotonation_enthalpy_ev": 15.757}

## NC(=O)CBr

{"ion_formed": "[NH-]C(=O)CBr", "atom": "N", "deprotonation_enthalpy_ev": 15.344}
{"ion_formed": "NC(=O)[CH-]Br", "atom": "C", "deprotonation_enthalpy_ev": 15.835}

## NC(=O)CC(F)F

{"ion_formed": "[NH-]C(=O)CC(F)F", "atom": "N", "deprotonation_enthalpy_ev": 15.241}
{"ion_formed": "NC(=O)[CH-]C(F)F", "atom": "C", "deprotonation_enthalpy_ev": 15.492}

## NC(=O)CC1CO1

{"ion_formed": "[NH-]C(=O)CC1CO1", "atom": "N", "deprotonation_enthalpy_ev": 15.545}

## NC(=O)C[N+](=O)[O-]

{"ion_formed": "NC(=O)[CH-][N+](=O)[O-]", "atom": "C", "deprotonation_enthalpy_ev": 14.380}
{"ion_formed": "[NH-]C(=O)C[N+](=O)[O-]", "atom": "N", "deprotonation_enthalpy_ev": 15.007}

## NC(=O)Cc1cccs1

{"ion_formed": "[NH-]C(=O)Cc1cccs1", "atom": "N", "deprotonation_enthalpy_ev": 15.448}
{"ion_formed": "NC(=O)[CH-]c1cccs1", "atom": "C", "deprotonation_enthalpy_ev": 15.454}

## C#CCC(=O)N(C)C

{"ion_formed": "C#C[CH-]C(=O)N(C)C", "atom": "C", "deprotonation_enthalpy_ev": 15.519}
{"ion_formed": "[C-]#CCC(=O)N(C)C", "atom": "C", "deprotonation_enthalpy_ev": 16.170}